Conformers (computed, gas phase, atoms numbered as in the SMILES, hydrogens last, ±0.4 kJ/mol)

Cc1ccc([C@H](O)/C=C\C(=O)Br)cc1

conformer	shape	relative energy (kJ/mol)
1	C4-C5-C6-O7 42°; C5-C6-O7-H21 55°; C5-C6-C8-C9 -94°; C8-C9-C10-O11 9°	0.0
2	C4-C5-C6-O7 45°; C5-C6-O7-H21 54°; C5-C6-C8-C9 -92°; C8-C9-C10-O11 9°	0.0
3	C4-C5-C6-O7 -152°; C5-C6-O7-H21 174°; C5-C6-C8-C9 -106°; C8-C9-C10-O11 14°	3.3
4	C4-C5-C6-O7 -152°; C5-C6-O7-H21 175°; C5-C6-C8-C9 -106°; C8-C9-C10-O11 15°	3.4

Cc1ccc([C@H](O)/C=C/C(=O)C(=O)O)cc1

conformer	shape	relative energy (kJ/mol)
1	C4-C5-C6-O7 -140°; C5-C6-O7-H23 49°; C5-C6-C8-C9 -107°; C8-C9-C10-O11 -2°; C9-C10-C12-O13 1°; hydrogen bond O14-H···O11 1.99 Å	0.0
2	C4-C5-C6-O7 -136°; C5-C6-O7-H23 53°; C5-C6-C8-C9 -18°; C8-C9-C10-O11 1°; C9-C10-C12-O13 -1°; hydrogen bond O14-H···O11 1.99 Å	0.1
3	C4-C5-C6-O7 -159°; C5-C6-O7-H23 -179°; C5-C6-C8-C9 -114°; C8-C9-C10-O11 2°; C9-C10-C12-O13 0°; hydrogen bond O14-H···O11 2.00 Å	1.0
4	C4-C5-C6-O7 -154°; C5-C6-O7-H23 177°; C5-C6-C8-C9 114°; C8-C9-C10-O11 1°; C9-C10-C12-O13 1°; hydrogen bond O14-H···O11 1.99 Å	1.1
5	C4-C5-C6-O7 -138°; C5-C6-O7-H23 54°; C5-C6-C8-C9 -15°; C8-C9-C10-O11 -176°; C9-C10-C12-O13 2°; hydrogen bond O14-H···O11 1.93 Å	3.1

Cc1ccc([C@H](O)/C=C\C(=O)C(=O)O)cc1

conformer	shape	relative energy (kJ/mol)
1	C4-C5-C6-O7 -136°; C5-C6-O7-H23 52°; C5-C6-C8-C9 -93°; C8-C9-C10-O11 9°; C9-C10-C12-O13 -1°; hydrogen bond O14-H···O11 1.98 Å	0.0
2	C4-C5-C6-O7 4°; C5-C6-O7-H23 163°; C5-C6-C8-C9 -165°; C8-C9-C10-O11 -15°; C9-C10-C12-O13 1°; hydrogen bond O7-H···O11 2.06 Å; hydrogen bond O14-H···O11 2.01 Å	2.7
3	C4-C5-C6-O7 -152°; C5-C6-O7-H23 174°; C5-C6-C8-C9 -104°; C8-C9-C10-O11 10°; C9-C10-C12-O13 -2°; hydrogen bond O14-H···O11 1.99 Å	3.8
4	C4-C5-C6-O7 23°; C5-C6-O7-H23 171°; C5-C6-C8-C9 -131°; C8-C9-C10-O11 142°; C9-C10-C12-O13 -5°; hydrogen bond O7-H···O13 2.05 Å; hydrogen bond O14-H···O11 1.96 Å	6.0

Cc1ccc([C@H](O)/C=C\C(=O)C(F)F)cc1

conformer	shape	relative energy (kJ/mol)
1	C4-C5-C6-O7 -142°; C5-C6-O7-H23 55°; C5-C6-C8-C9 -96°; C8-C9-C10-O11 11°; C9-C10-C12-F13 56°	0.0
2	C4-C5-C6-O7 -137°; C5-C6-O7-H23 53°; C5-C6-C8-C9 -92°; C8-C9-C10-O11 8°; C9-C10-C12-F13 57°	0.1
3	C4-C5-C6-O7 -169°; C5-C6-O7-H23 165°; C5-C6-C8-C9 -164°; C8-C9-C10-O11 -18°; C9-C10-C12-F13 61°; hydrogen bond O7-H···O11 2.05 Å	0.6
4	C4-C5-C6-O7 -171°; C5-C6-O7-H23 165°; C5-C6-C8-C9 -166°; C8-C9-C10-O11 -16°; C9-C10-C12-F13 63°; hydrogen bond O7-H···O11 2.03 Å	0.7

Cc1ccc([C@H](O)/C=C/C(=O)F)cc1

conformer	shape	relative energy (kJ/mol)
1	C4-C5-C6-O7 -126°; C5-C6-O7-H21 48°; C5-C6-C8-C9 120°; C8-C9-C10-O11 -179°	0.0
2	C4-C5-C6-O7 -125°; C5-C6-O7-H21 48°; C5-C6-C8-C9 119°; C8-C9-C10-O11 -1°	0.7
3	C4-C5-C6-O7 -137°; C5-C6-O7-H21 53°; C5-C6-C8-C9 -14°; C8-C9-C10-O11 -180°	4.5
4	C4-C5-C6-O7 -137°; C5-C6-O7-H21 49°; C5-C6-C8-C9 -111°; C8-C9-C10-O11 179°	5.4
5	C4-C5-C6-O7 -137°; C5-C6-O7-H21 54°; C5-C6-C8-C9 -13°; C8-C9-C10-O11 2°	5.8

Cc1ccc([C@H](O)/C=C/C(=O)OC(F)(F)F)cc1

conformer	shape	relative energy (kJ/mol)
1	C4-C5-C6-O7 -128°; C5-C6-O7-H25 47°; C5-C6-C8-C9 120°; C8-C9-C10-O11 1°; C9-C10-O12-C13 179°	0.0
2	C4-C5-C6-O7 -124°; C5-C6-O7-H25 47°; C5-C6-C8-C9 119°; C8-C9-C10-O11 -180°; C9-C10-O12-C13 -179°	1.1
3	C4-C5-C6-O7 -137°; C5-C6-O7-H25 53°; C5-C6-C8-C9 -11°; C8-C9-C10-O11 4°; C9-C10-O12-C13 180°	5.1
4	C4-C5-C6-O7 -136°; C5-C6-O7-H25 54°; C5-C6-C8-C9 -18°; C8-C9-C10-O11 178°; C9-C10-O12-C13 180°	5.8
5	C4-C5-C6-O7 -139°; C5-C6-O7-H25 49°; C5-C6-C8-C9 -110°; C8-C9-C10-O11 178°; C9-C10-O12-C13 178°	6.5